Tautomeric equilibria (computed, gas phase, 298.15 K, ±2 kJ/mol):

tautomer A               tautomer B              ΔH (A to B) (kJ/mol)  ΔG (A to B) (kJ/mol)
C=CCOC(O)=CNC(=C)O       C=CCOC(=O)CNC(C)=O      -206.1                -209.0
C=CCOC(O)=CN=C(C)O       C=CCOC(=O)CNC(C)=O      -139.1                -141.3
C=CCOC(O)=CNC(C)=O       C=CCOC(=O)CNC(C)=O      -90.6                 -96.1
C=CCOC(=O)CNC(=C)O       C=CCOC(=O)CNC(C)=O      -104.7                -108.6
Oc1ccccc1Cc1ccccc1       O=C1C=CC=CC1Cc1ccccc1   83.0                  82.0
O=C1CC=CC=C1Cc1ccccc1    O=C1C=CC=CC1Cc1ccccc1   10.5                  13.8
C#Cc1c[nH]nn1            C#Cc1cn[nH]n1           -14.4                 -14.2
C#Cc1cnn[nH]1            C#Cc1cn[nH]n1           -12.7                 -12.4
NC(=O)C1C=CC=C2C=CN=C21  NC(=O)c1cccc2cc[nH]c12  -157.3                -156.1
N=C(O)C1C=CC=C2C=CN=C21  NC(=O)c1cccc2cc[nH]c12  -220.3                -219.0
N=C(O)c1cccc2cc[nH]c12   NC(=O)c1cccc2cc[nH]c12  -55.6                 -57.3
NC(=O)CC(O)=C1CO1        NC(=O)CC(=O)C1CO1       -86.9                 -85.5
NC(=O)C=C(O)C1CO1        NC(=O)CC(=O)C1CO1       4.6                   3.0
N=C(O)C=C(O)C1CO1        NC(=O)CC(=O)C1CO1       -66.6                 -68.8
N=C(O)CC(=O)C1CO1        NC(=O)CC(=O)C1CO1       -57.5                 -57.3
C=CC1=CC(C#N)C(=S)C=C1   C=Cc1ccc(S)c(C#N)c1     -133.4                -133.2
CC=C1C=CC(=S)C(C#N)=C1   C=Cc1ccc(S)c(C#N)c1     -60.3                 -60.2
OC1=C(C(F)(F)F)CCO1      O=C1OCCC1C(F)(F)F       -81.9                 -80.5
O=C1N=C(O)C(O)C1CO       O=C1NC(=O)C(CO)C1O      -73.1                 -73.0
OCC1C(O)=NC(O)=C1O       O=C1NC(=O)C(CO)C1O      -144.4                -140.7
O=C1NC(O)C(=O)C1CO       O=C1NC(=O)C(CO)C1O      -48.5                 -46.9
O=C1NC(O)C(O)=C1CO       O=C1NC(=O)C(CO)C1O      -63.5                 -59.2
C=CCNc1cccc(N=C(C)O)c1   C=CCNc1cccc(NC(C)=O)c1  -46.1                 -48.3
C=CCNc1cccc(NC(=C)O)c1   C=CCNc1cccc(NC(C)=O)c1  -104.4                -107.9
C=CCN=C(O)c1cccc(CO)c1   C=CCNC(=O)c1cccc(CO)c1  -54.8                 -56.3